# Bond dissociation enthalpies, calculated (gas phase, 298.15 K, machine-learned potential, ±2 kJ/mol)

## O=C1CCCC1[SiH3]

{"bond": "C-Si", "radicals_formed": "O=C1[CH]CCC1 + [SiH3]", "bond_dissociation_enthalpy_kj_per_mol": 325.3}
{"bond": "C-H", "radicals_formed": "O=C1CCC[C]1[SiH3] + [H]", "bond_dissociation_enthalpy_kj_per_mol": 374.8}
{"bond": "C-H", "radicals_formed": "O=C1[CH]CCC1[SiH3] + [H]", "bond_dissociation_enthalpy_kj_per_mol": 384.8}
{"bond": "Si-H", "radicals_formed": "O=C1CCCC1[SiH2] + [H]", "bond_dissociation_enthalpy_kj_per_mol": 385.3}
{"bond": "C-H", "radicals_formed": "O=C1CC[CH]C1[SiH3] + [H]", "bond_dissociation_enthalpy_kj_per_mol": 404.2}
{"bond": "C-H", "radicals_formed": "O=C1C[CH]CC1[SiH3] + [H]", "bond_dissociation_enthalpy_kj_per_mol": 411.0}

## O=CC1CCCC1=O

{"bond": "C-C", "radicals_formed": "[CH]=O + O=C1[CH]CCC1", "bond_dissociation_enthalpy_kj_per_mol": 313.2}
{"bond": "C-H", "radicals_formed": "O=C[C]1CCCC1=O + [H]", "bond_dissociation_enthalpy_kj_per_mol": 360.4}
{"bond": "C-H", "radicals_formed": "O=[C]C1CCCC1=O + [H]", "bond_dissociation_enthalpy_kj_per_mol": 381.4}
{"bond": "C-H", "radicals_formed": "O=CC1CC[CH]C1=O + [H]", "bond_dissociation_enthalpy_kj_per_mol": 381.5}
{"bond": "C-H", "radicals_formed": "O=CC1C[CH]CC1=O + [H]", "bond_dissociation_enthalpy_kj_per_mol": 413.7}
{"bond": "C-H", "radicals_formed": "O=CC1[CH]CCC1=O + [H]", "bond_dissociation_enthalpy_kj_per_mol": 417.6}

## C=CC1CCC(=O)CC1

{"bond": "C-H", "radicals_formed": "C=C[C]1CCC(=O)CC1 + [H]", "bond_dissociation_enthalpy_kj_per_mol": 351.9}
{"bond": "C-H", "radicals_formed": "C=CC1C[CH]C(=O)CC1 + [H]", "bond_dissociation_enthalpy_kj_per_mol": 382.4}
{"bond": "C-H", "radicals_formed": "C=CC1[CH]CC(=O)CC1 + [H]", "bond_dissociation_enthalpy_kj_per_mol": 414.4}
{"bond": "C-C", "radicals_formed": "[CH]=C + O=C1CC[CH]CC1", "bond_dissociation_enthalpy_kj_per_mol": 418.5}
{"bond": "C-H", "radicals_formed": "C=[C]C1CCC(=O)CC1 + [H]", "bond_dissociation_enthalpy_kj_per_mol": 452.7}
{"bond": "C-H", "radicals_formed": "[CH]=CC1CCC(=O)CC1 + [H]", "bond_dissociation_enthalpy_kj_per_mol": 464.9}

## C=CC1CCCCC1=O

{"bond": "C-H", "radicals_formed": "C=C[C]1CCCCC1=O + [H]", "bond_dissociation_enthalpy_kj_per_mol": 330.3}
{"bond": "C-C", "radicals_formed": "[CH]=C + O=C1[CH]CCCC1", "bond_dissociation_enthalpy_kj_per_mol": 381.6}
{"bond": "C-H", "radicals_formed": "C=CC1CCC[CH]C1=O + [H]", "bond_dissociation_enthalpy_kj_per_mol": 385.8}
{"bond": "C-H", "radicals_formed": "C=CC1CC[CH]CC1=O + [H]", "bond_dissociation_enthalpy_kj_per_mol": 413.2}
{"bond": "C-H", "radicals_formed": "C=CC1[CH]CCCC1=O + [H]", "bond_dissociation_enthalpy_kj_per_mol": 415.2}
{"bond": "C-H", "radicals_formed": "C=CC1C[CH]CCC1=O + [H]", "bond_dissociation_enthalpy_kj_per_mol": 415.4}
{"bond": "C-H", "radicals_formed": "C=[C]C1CCCCC1=O + [H]", "bond_dissociation_enthalpy_kj_per_mol": 456.3}
{"bond": "C-H", "radicals_formed": "[CH]=CC1CCCCC1=O + [H]", "bond_dissociation_enthalpy_kj_per_mol": 464.1}

## CC1CC(F)CCC1=O

{"bond": "C-C", "radicals_formed": "[CH3] + O=C1[CH]CC(F)CC1", "bond_dissociation_enthalpy_kj_per_mol": 344.4}
{"bond": "C-H", "radicals_formed": "C[C]1CC(F)CCC1=O + [H]", "bond_dissociation_enthalpy_kj_per_mol": 369.7}
{"bond": "C-H", "radicals_formed": "CC1CC(F)C[CH]C1=O + [H]", "bond_dissociation_enthalpy_kj_per_mol": 388.5}
{"bond": "C-H", "radicals_formed": "CC1CC(F)[CH]CC1=O + [H]", "bond_dissociation_enthalpy_kj_per_mol": 417.4}
{"bond": "C-H", "radicals_formed": "CC1C[C](F)CCC1=O + [H]", "bond_dissociation_enthalpy_kj_per_mol": 417.6}
{"bond": "C-H", "radicals_formed": "CC1[CH]C(F)CCC1=O + [H]", "bond_dissociation_enthalpy_kj_per_mol": 418.0}
{"bond": "C-H", "radicals_formed": "[CH2]C1CC(F)CCC1=O + [H]", "bond_dissociation_enthalpy_kj_per_mol": 427.3}
{"bond": "C-F", "radicals_formed": "CC1C[CH]CCC1=O + [F]", "bond_dissociation_enthalpy_kj_per_mol": 482.1}

## CC1CC(N)CCC1=O

{"bond": "C-C", "radicals_formed": "[CH3] + NC1C[CH]C(=O)CC1", "bond_dissociation_enthalpy_kj_per_mol": 341.1}
{"bond": "C-N", "radicals_formed": "CC1C[CH]CCC1=O + [NH2]", "bond_dissociation_enthalpy_kj_per_mol": 362.6}
{"bond": "C-H", "radicals_formed": "C[C]1CC(N)CCC1=O + [H]", "bond_dissociation_enthalpy_kj_per_mol": 367.7}
{"bond": "C-H", "radicals_formed": "CC1C[C](N)CCC1=O + [H]", "bond_dissociation_enthalpy_kj_per_mol": 381.9}
{"bond": "C-H", "radicals_formed": "CC1CC(N)C[CH]C1=O + [H]", "bond_dissociation_enthalpy_kj_per_mol": 384.4}
{"bond": "C-H", "radicals_formed": "CC1CC(N)[CH]CC1=O + [H]", "bond_dissociation_enthalpy_kj_per_mol": 416.3}
{"bond": "C-H", "radicals_formed": "CC1[CH]C(N)CCC1=O + [H]", "bond_dissociation_enthalpy_kj_per_mol": 416.3}
{"bond": "N-H", "radicals_formed": "CC1CC([NH])CCC1=O + [H]", "bond_dissociation_enthalpy_kj_per_mol": 421.9}
{"bond": "C-H", "radicals_formed": "[CH2]C1CC(N)CCC1=O + [H]", "bond_dissociation_enthalpy_kj_per_mol": 426.5}